# Bond dissociation enthalpy by substituent, computed (isolated molecules, 298.15 K, from a machine-learned potential, ±2 kJ/mol)

| substituent | molecule | product | bond dissociation enthalpy (kJ/mol) |
| --- | --- | --- | --- |
| aminomethyl | NCc1cccc(Cc2ccccc2)c1 | NCc1cccc([CH]c2ccccc2)c1 + [H] | 347.5 |
| tert-butyl | CC(C)(C)c1cccc(Cc2ccccc2)c1 | CC(C)(C)c1cccc([CH]c2ccccc2)c1 + [H] | 347.7 |
| cyanomethyl | N#CCc1cccc(Cc2ccccc2)c1 | N#CCc1cccc([CH]c2ccccc2)c1 + [H] | 347.9 |
| fluoro | Fc1cccc(Cc2ccccc2)c1 | Fc1cccc([CH]c2ccccc2)c1 + [H] | 348.0 |
| acetamido | CC(=O)Nc1cccc(Cc2ccccc2)c1 | CC(=O)Nc1cccc([CH]c2ccccc2)c1 + [H] | 348.3 |

| substituent | molecule | product | bond dissociation enthalpy (kJ/mol) |
| --- | --- | --- | --- |
| dimethylamino | CN(C)c1cccc(C(N)=O)c1 | CN(C)c1[c]ccc(C(N)=O)c1 + [H] | 466.2 |
| benzyl | NC(=O)c1cccc(Cc2ccccc2)c1 | NC(=O)c1cc[c]c(Cc2ccccc2)c1 + [H] | 471.7 |
| H | NC(=O)c1ccccc1 (carbamoylbenzene) | NC(=O)c1cc[c]cc1 + [H] | 472.3 |
| trifluoromethyl | NC(=O)c1cccc(C(F)(F)F)c1 | NC(=O)c1cc[c]c(C(F)(F)F)c1 + [H] | 478.8 |
| chloro | NC(=O)c1cccc(Cl)c1 | NC(=O)c1cc[c]c(Cl)c1 + [H] | 479.8 |

| substituent | molecule | product | bond dissociation enthalpy (kJ/mol) |
| --- | --- | --- | --- |
| 4-pyridyl | N#Cc1ccc(C(O)Cc2ccncc2)cc1 | N#Cc1ccc([CH]O)cc1 + [CH2]c1ccncc1 | 264.4 |
| H | CC(O)c1ccc(C#N)cc1 | [CH3] + N#Cc1ccc([CH]O)cc1 | 309.3 |
| chloromethyl | N#Cc1ccc(C(O)CCCl)cc1 | N#Cc1ccc([CH]O)cc1 + [CH2]CCl | 309.8 |
| methoxymethyl | COCCC(O)c1ccc(C#N)cc1 | [CH2]COC + N#Cc1ccc([CH]O)cc1 | 320.7 |
| aminomethyl | N#Cc1ccc(C(O)CCN)cc1 | N#Cc1ccc([CH]O)cc1 + [CH2]CN | 324.2 |